# Bond dissociation enthalpy by substituent, calculated (isolated molecules, 298.15 K, machine-learned potential, ±0.019 eV)

substituent,molecule,product,bond dissociation enthalpy (eV)
bromo,C=CCCCC(Br)Br,C=CCCC[CH]Br + [Br],2.865
methylsulfonyl,C=CCCCC(Br)S(C)(=O)=O,C=CCCC[CH]S(C)(=O)=O + [Br],2.920
trifluoromethoxy,C=CCCCC(Br)OC(F)(F)F,C=CCCC[CH]OC(F)(F)F + [Br],2.955
methoxy,C=CCCCC(Br)OC,C=CCCC[CH]OC + [Br],3.069
H,C=CCCCCBr,[CH2]CCCC=C + [Br],3.108
aminomethyl,C=CCCCC(Br)CN,C=CCCC[CH]CN + [Br],3.165